**Bonds broken and formed, calculated (gas phase, 298.15 K, bond dissociation enthalpies in kcal/mol, ±0.5 kcal/mol)**

COC(=O)CC=NCF + CCl → COC(C)=O + FCN=CCCl: ΔH -1.1 kcal/mol
  broken: C-C in COC(=O)CC=NCF 81.6, C-Cl in CCl 83.6
  formed: C-C in COC(C)=O 94.5, C-Cl in FCN=CCCl 71.8

COC(=O)CC=NCN + F → CF + NCN=CCC(=O)O: ΔH 4.2 kcal/mol
  broken: C-O in COC(=O)CC=NCN 88.6, F-H in F 136.3
  formed: C-F in CF 110.3, O-H in NCN=CCC(=O)O 110.4

COC(=O)CC=NCNC(C)=O + C → CCN=CCC(=O)OC + CC(N)=O: ΔH 0.1 kcal/mol
  broken: C-N in COC(=O)CC=NCNC(C)=O 85.8, C-H in C 104.7
  formed: C-C in CCN=CCC(=O)OC 78.8, N-H in CC(N)=O 111.6